**Reaction enthalpies from bond strengths (calculated, gas phase, 298.15 K, bond dissociation enthalpies in kJ/mol, ±2 kJ/mol)**

CS(=O)(=O)CC=NCC(F)(F)F + ClCl → Cl + CS(=O)(=O)C(Cl)C=NCC(F)(F)F; broken H-C in CS(=O)(=O)CC=NCC(F)(F)F 392.4, Cl-Cl in ClCl 242.0; formed H-Cl in Cl 431.1, C-Cl in CS(=O)(=O)C(Cl)C=NCC(F)(F)F 297.0; ΔH 634.4 - 728.1 = -93.7 kJ/mol

CS(=O)(=O)C(O)CC=O + CCl → CC(=O)CC(O)S(C)(=O)=O + Cl; broken C-H in CS(=O)(=O)C(O)CC=O 382.0, C-Cl in CCl 349.7; formed C-C in CC(=O)CC(O)S(C)(=O)=O 372.0, H-Cl in Cl 431.1; ΔH 731.7 - 803.1 = -71.4 kJ/mol

COC1CCCC1c1ccccc1 + Br → COC1CCCC1Br + c1ccccc1; broken C-C in COC1CCCC1c1ccccc1 422.6, Br-H in Br 364.7; formed C-Br in COC1CCCC1Br 295.2, C-H in c1ccccc1 471.0; ΔH 787.3 - 766.2 = 21.1 kJ/mol

CC(=O)NC1COC(C=O)C1 + O → CC(=O)NO + O=CC1CCCO1; broken N-C in CC(=O)NC1COC(C=O)C1 402.3, O-H in O 496.4; formed N-O in CC(=O)NO 294.1, C-H in O=CC1CCCO1 412.8; ΔH 898.7 - 706.9 = 191.8 kJ/mol

CC(=O)OCC=CC1CCC1 + CCl → C + O=C(CCl)OCC=CC1CCC1; broken H-C in CC(=O)OCC=CC1CCC1 412.1, C-Cl in CCl 349.7; formed H-C in C 438.0, C-Cl in O=C(CCl)OCC=CC1CCC1 319.8; ΔH 761.8 - 757.8 = 4.0 kJ/mol

COc1ccc(C)nc1 + F → CF + COc1cccnc1; broken C-C in COc1ccc(C)nc1 418.4, F-H in F 570.3; formed C-F in CF 461.5, C-H in COc1cccnc1 452.1; ΔH 988.7 - 913.6 = 75.1 kJ/mol

O=[N+]([O-])c1nc(O)cs1 + C → C[N+](=O)[O-] + Oc1cscn1; broken N-C in O=[N+]([O-])c1nc(O)cs1 278.5, C-H in C 438.0; formed N-C in C[N+](=O)[O-] 253.2, C-H in Oc1cscn1 471.9; ΔH 716.5 - 725.1 = -8.6 kJ/mol